Computed acidities (isolated molecules, 298.15 K, ±1.8 kJ/mol)

CC(Cl)CCCN

| ion formed | atom | deprotonation enthalpy (kJ/mol) |
| --- | --- | --- |
| CC(Cl)CCC[NH-] | N | 1634.1 |

CCC(Cl)C(N)=O

| ion formed | atom | deprotonation enthalpy (kJ/mol) |
| --- | --- | --- |
| CCC(Cl)C([NH-])=O | N | 1486.4 |
| CC[C-](Cl)C(N)=O | C | 1533.0 |

CCC(Cl)CC(C)=O

| ion formed | atom | deprotonation enthalpy (kJ/mol) |
| --- | --- | --- |
| [CH2-]C(=O)CC(Cl)CC | C | 1503.3 |

CCC(Cl)CCO

| ion formed | atom | deprotonation enthalpy (kJ/mol) |
| --- | --- | --- |
| CCC(Cl)CC[O-] | O | 1539.3 |